# Enthalpies of homolysis, calculated (isolated molecules, 298.15 K, some bonds left out, from a machine-learned potential, ±0.5 kcal/mol)

## NCCNC(=O)C(N)Cc1ccccc1

bond: radicals formed; enthalpy of homolysis (kcal/mol)
C-C: N[CH]C(=O)NCCN + [CH2]c1ccccc1; 63.6
C-C: [CH2]N + [CH2]NC(=O)C(N)Cc1ccccc1; 76.8
C-C: NCCN[C]=O + N[CH]Cc1ccccc1; 83.3
C-N: NCCNC(=O)[CH]Cc1ccccc1 + [NH2]; 84.4
C-H: NCCNC(=O)[C](N)Cc1ccccc1 + [H]; 85.2
C-N: [NH2] + [CH2]CNC(=O)C(N)Cc1ccccc1; 87.4
C-H: NCCNC(=O)C(N)[CH]c1ccccc1 + [H]; 93.0
C-H: N[CH]CNC(=O)C(N)Cc1ccccc1 + [H]; 93.3
C-H: NC[CH]NC(=O)C(N)Cc1ccccc1 + [H]; 94.9
C-N: [NH]CCN + NC([C]=O)Cc1ccccc1; 99.2
N-H: [NH]C(Cc1ccccc1)C(=O)NCCN + [H]; 100.0
N-H: [NH]CCNC(=O)C(N)Cc1ccccc1 + [H]; 100.1
C-N: [CH2]CN + [NH]C(=O)C(N)Cc1ccccc1; 101.1
C-C: [CH2]C(N)C(=O)NCCN + [c]1ccccc1; 105.6
N-H: NCC[N]C(=O)C(N)Cc1ccccc1 + [H]; 108.9
C-H: NCCNC(=O)C(N)Cc1[c]cccc1 + [H]; 112.1
C-H: NCCNC(=O)C(N)Cc1cc[c]cc1 + [H]; 112.5
C-H: NCCNC(=O)C(N)Cc1c[c]ccc1 + [H]; 112.6

## OB(O)CCl

C-Cl: [CH2]B(O)O + [Cl]; 81.1
C-H: OB(O)[CH]Cl + [H]; 92.6
C-B: O[B]O + [CH2]Cl; 103.3
O-H: [O]B(O)CCl + [H]; 116.8
B-O: [OH] + O[B]CCl; 149.2

## C#CCC(=O)CC#C

C-C: C#C[CH2] + C#CC[C]=O; 72.6
C-H: C#C[CH]C(=O)CC#C + [H]; 84.8
C-C: [C]#C + C#CCC([CH2])=O; 117.4
C-H: [C]#CCC(=O)CC#C + [H]; 133.7

## C=C(C)C=CN(C)CC(C)=O

C-N: C=C(C)C=C[N]C + [CH2]C(C)=O; 57.8
C-N: C=C(C)C=C[N]CC(C)=O + [CH3]; 63.1
C-C: [CH2]N(C)C=CC(=C)C + C[C]=O; 72.6
C-C: C=C(C)C=CN(C)C[C]=O + [CH3]; 83.5
C-H: C=C(C)C=CN(C)[CH]C(C)=O + [H]; 83.9
C-H: [CH2]N(C=CC(=C)C)CC(C)=O + [H]; 90.1
C-H: [CH2]C(=C)C=CN(C)CC(C)=O + [H]; 90.9
C-C: C=[C]C=CN(C)CC(C)=O + [CH3]; 92.8
C-H: [CH2]C(=O)CN(C)C=CC(=C)C + [H]; 95.9
C-N: [CH]=CC(=C)C + C[N]CC(C)=O; 96.1
C-H: C=C(C)[C]=CN(C)CC(C)=O + [H]; 105.0
C-H: C=C(C)C=[C]N(C)CC(C)=O + [H]; 106.3
C-H: [CH]=C(C)C=CN(C)CC(C)=O + [H]; 113.1
C-C: C=[C]C + [CH]=CN(C)CC(C)=O; 115.6

## CCCC(=O)NCF

C-C: [CH2]C + [CH2]C(=O)NCF; 85.7
C-C: [CH2]CC + O=[C]NCF; 88.7
C-C: [CH3] + [CH2]CC(=O)NCF; 89.9
C-H: CC[CH]C(=O)NCF + [H]; 95.5
C-N: CCC[C]=O + [NH]CF; 95.5
C-H: CCCC(=O)N[CH]F + [H]; 98.9
C-H: C[CH]CC(=O)NCF + [H]; 99.6
C-N: CCCC([NH])=O + [CH2]F; 101.0
C-H: [CH2]CCC(=O)NCF + [H]; 101.8
C-F: [CH2]NC(=O)CCC + [F]; 109.3
N-H: CCCC(=O)[N]CF + [H]; 109.6

## NC(=O)CNC(=O)OCC(F)(F)F

C-C: N[C]=O + [CH2]NC(=O)OCC(F)(F)F; 82.2
C-H: NC(=O)[CH]NC(=O)OCC(F)(F)F + [H]; 85.4
C-O: NC(=O)CNC([O])=O + [CH2]C(F)(F)F; 88.4
C-N: [CH2]C(N)=O + [NH]C(=O)OCC(F)(F)F; 94.9
C-C: [CH2]OC(=O)NCC(N)=O + F[C](F)F; 96.4
C-H: NC(=O)CNC(=O)O[CH]C(F)(F)F + [H]; 99.3
C-O: NC(=O)CN[C]=O + [O]CC(F)(F)F; 99.7
C-N: [NH2] + O=[C]CNC(=O)OCC(F)(F)F; 101.1
C-N: [NH]CC(N)=O + O=[C]OCC(F)(F)F; 102.2
N-H: NC(=O)C[N]C(=O)OCC(F)(F)F + [H]; 110.1
N-H: [NH]C(=O)CNC(=O)OCC(F)(F)F + [H]; 113.7
C-F: NC(=O)CNC(=O)OC[C](F)F + [F]; 126.8

## CCC(O)CNC(C)=O

C-C: CC[CH]O + [CH2]NC(C)=O; 83.0
C-C: [CH2]C + CC(=O)NC[CH]O; 83.8
C-C: CCC(O)CN[C]=O + [CH3]; 89.3
C-C: [CH3] + [CH2]C(O)CNC(C)=O; 90.6
C-H: CC[C](O)CNC(C)=O + [H]; 92.6
C-H: CCC(O)[CH]NC(C)=O + [H]; 94.3
C-N: CCC(O)C[NH] + C[C]=O; 96.4
C-N: [CH2]C(O)CC + CC([NH])=O; 98.5
C-H: [CH2]C(=O)NCC(O)CC + [H]; 98.6
C-O: CC[CH]CNC(C)=O + [OH]; 98.6
C-H: C[CH]C(O)CNC(C)=O + [H]; 100.1
C-H: [CH2]CC(O)CNC(C)=O + [H]; 101.6
O-H: CCC([O])CNC(C)=O + [H]; 106.5
N-H: CCC(O)C[N]C(C)=O + [H]; 107.1

## CC(CN(C)C)C(=O)NC[N+](=O)[O-]

C-N: C[N]CC(C)C(=O)NC[N+](=O)[O-] + [CH3]; 78.5
C-C: C[CH]C(=O)NC[N+](=O)[O-] + [CH2]N(C)C; 79.2
C-N: [CH2]C(C)C(=O)NC[N+](=O)[O-] + C[N]C; 84.8
C-C: [CH3] + CN(C)C[CH]C(=O)NC[N+](=O)[O-]; 84.9
C-H: CC(CN(C)C)C(=O)N[CH][N+](=O)[O-] + [H]; 87.8
C-H: C[C](CN(C)C)C(=O)NC[N+](=O)[O-] + [H]; 91.3
C-H: CC([CH]N(C)C)C(=O)NC[N+](=O)[O-] + [H]; 93.7
C-C: C[CH]CN(C)C + O=[C]NC[N+](=O)[O-]; 94.3
C-H: [CH2]N(C)CC(C)C(=O)NC[N+](=O)[O-] + [H]; 97.7
C-N: CC(CN(C)C)C([NH])=O + [CH2][N+](=O)[O-]; 101.0
C-N: CC([C]=O)CN(C)C + [NH]C[N+](=O)[O-]; 101.7
C-H: [CH2]C(CN(C)C)C(=O)NC[N+](=O)[O-] + [H]; 103.2
N-H: CC(CN(C)C)C(=O)[N]C[N+](=O)[O-] + [H]; 110.9